Electron affinities of radicals, calculated (isolated molecules, 298.15 K, machine-learned potential, ±0.6 kcal/mol)

| radical | anion | electron affinity (kcal/mol) |
| --- | --- | --- |
| CC(C)(C)C[N]C(=O)c1cccc(C(=O)O)c1 | CC(C)(C)C[N-]C(=O)c1cccc(C(=O)O)c1 | 72.6 |
| CC(C)(C)CNC(=O)c1cccc(C([O])=O)c1 | CC(C)(C)CNC(=O)c1cccc(C(=O)[O-])c1 | 89.7 |